Bonds broken and formed, calculated (gas phase, 298.15 K, bond dissociation enthalpies in kJ/mol, from a machine-learned potential, ±1.9 kJ/mol)

NC(CCl)CC=O + hydrogen bromide, Br → NC(CC=O)C(Cl)Br + hydrogen, [H][H]
Broken: C-H in NC(CCl)CC=O 413.0, Br-H in hydrogen bromide, Br 364.7
Formed: C-Br in NC(CC=O)C(Cl)Br 279.2, H-H in hydrogen, [H][H] 435.4
ΔH = 777.7 - 714.6 = 63.1 kJ/mol

NCC(N)CC=O + hydrogen chloride, Cl → NCl + NCCCC=O
Broken: N-C in NCC(N)CC=O 371.9, Cl-H in hydrogen chloride, Cl 431.1
Formed: N-Cl in NCl 256.4, C-H in NCCCC=O 419.3
ΔH = 803.0 - 675.7 = 127.3 kJ/mol

NCCC(N)CC=O + hydrogen, [H][H] → ammonia, N + CCC(N)CC=O
Broken: N-C in NCCC(N)CC=O 353.5, H-H in hydrogen, [H][H] 435.4
Formed: N-H in ammonia, N 448.6, C-H in CCC(N)CC=O 422.3
ΔH = 788.9 - 870.9 = -82.0 kJ/mol

Nc1ccc(CC(Cl)CC=O)cc1 + hydrogen chloride, Cl → Nc1ccc(CC(Cl)Cl)cc1 + acetaldehyde, CC=O
Broken: C-C in Nc1ccc(CC(Cl)CC=O)cc1 341.0, Cl-H in hydrogen chloride, Cl 431.1
Formed: C-Cl in Nc1ccc(CC(Cl)Cl)cc1 335.5, C-H in acetaldehyde, CC=O 398.6
ΔH = 772.1 - 734.1 = 38.0 kJ/mol

O=CCC(CC1CC1)c1cccs1 + water, O → O=CCO + c1csc(CCC2CC2)c1
Broken: C-C in O=CCC(CC1CC1)c1cccs1 285.7, O-H in water, O 496.4
Formed: C-O in O=CCO 369.5, C-H in c1csc(CCC2CC2)c1 359.5
ΔH = 782.1 - 729.0 = 53.1 kJ/mol